Computed bond lengths and angles (isolated molecules, atoms numbered as in the SMILES, hydrogens last)

CC(=O)N[C@@H]1NCC[C@@H]([N+](=O)[O-])N1

| bond | length (Å) |
| --- | --- |
| C1-C2 | 1.505 |
| C2=O3 | 1.225 |
| C2-N4 | 1.354 |
| N4-C5 | 1.443 |
| C5-N6 | 1.451 |
| N6-C7 | 1.461 |
| C7-C8 | 1.525 |
| C8-C9 | 1.530 |
| C9-N10 | 1.523 |
| N10=O11 | 1.219 |
| N10-O12 | 1.221 |
| C9-N13 | 1.434 |
| N13-C5 | 1.468 |

| angle | value (degrees) |
| --- | --- |
| C1-C2-O3 | 121.9 |
| C1-C2-N4 | 116.2 |
| O3-C2-N4 | 121.9 |
| C2-N4-C5 | 122.6 |
| N4-C5-N6 | 110.4 |
| N4-C5-N13 | 108.2 |
| N6-C5-N13 | 116.1 |
| C5-N6-C7 | 109.7 |
| N6-C7-C8 | 112.0 |
| C7-C8-C9 | 110.9 |
| C8-C9-N10 | 107.0 |
| C8-C9-N13 | 115.8 |
| N10-C9-N13 | 110.0 |
| C9-N10-O11 | 118.7 |

CC(=O)N[C@@H]1NCC[C@H]([N+](=O)[O-])N1

| bond | length (Å) |
| --- | --- |
| C1-C2 | 1.507 |
| C2=O3 | 1.224 |
| C2-N4 | 1.354 |
| N4-C5 | 1.470 |
| C5-N6 | 1.439 |
| N6-C7 | 1.455 |
| C7-C8 | 1.518 |
| C8-C9 | 1.518 |
| C9-N10 | 1.579 |
| N10=O11 | 1.225 |
| N10-O12 | 1.215 |
| C9-N13 | 1.404 |
| N13-C5 | 1.445 |

| angle | value (degrees) |
| --- | --- |
| C1-C2-O3 | 122.1 |
| C1-C2-N4 | 116.3 |
| O3-C2-N4 | 121.6 |
| C2-N4-C5 | 120.0 |
| N4-C5-N6 | 113.7 |
| N4-C5-N13 | 110.7 |
| N6-C5-N13 | 109.5 |
| C5-N6-C7 | 112.3 |
| N6-C7-C8 | 107.6 |
| C7-C8-C9 | 110.2 |
| C8-C9-N10 | 108.1 |
| C8-C9-N13 | 112.7 |
| N10-C9-N13 | 113.7 |
| C9-N10-O11 | 118.5 |